Effects of one substituent, computed (gas phase, 298.15 K, ±0.5 kcal/mol)

**Bond dissociation enthalpy**

substituent: molecule, product, bond dissociation enthalpy (kcal/mol)
- 4-fluorophenyl: N#CCc1ccc(-c2ccc(F)cc2)cc1, N#CCc1[c]cc(-c2ccc(F)cc2)cc1 + [H], 112.1
- acetyl: CC(=O)c1ccc(CC#N)cc1, CC(=O)c1c[c]c(CC#N)cc1 + [H], 112.8
- amino: N#CCc1ccc(N)cc1, N#CCc1[c]cc(N)cc1 + [H], 112.9
- 4-nitrophenyl: N#CCc1ccc(-c2ccc([N+](=O)[O-])cc2)cc1, N#CCc1[c]cc(-c2ccc([N+](=O)[O-])cc2)cc1 + [H], 112.9
- phenoxy: N#CCc1ccc(Oc2ccccc2)cc1, N#CCc1[c]cc(Oc2ccccc2)cc1 + [H], 113.4

**Deprotonation enthalpy**

substituent: molecule, product, deprotonation enthalpy (kcal/mol)
- 4-fluorophenyl: CS(=O)(=O)CCC(Cl)c1ccc(F)cc1, CS(=O)(=O)[CH-]CC(Cl)c1ccc(F)cc1, 356.7
- amino: CS(=O)(=O)CCC(N)Cl, CS(=O)(=O)[CH-]CC(N)Cl, 358.2
- H: CS(=O)(=O)CCCCl, CS(=O)(=O)[CH-]CCCl, 359.7
- isopropenyl: C=C(C)C(Cl)CCS(C)(=O)=O, C=C(C)C(Cl)C[CH-]S(C)(=O)=O, 359.9
- methoxy: COC(Cl)CCS(C)(=O)=O, COC(Cl)C[CH-]S(C)(=O)=O, 360.8

- carboxy: O=C(O)CC(=O)C[N+](=O)[O-], O=C(O)[CH-]C(=O)C[N+](=O)[O-], 324.2
- mercapto: O=C(CS)C[N+](=O)[O-], O=C([CH-]S)C[N+](=O)[O-], 339.7
- hydroxymethyl: O=C(CCO)C[N+](=O)[O-], O=C([CH-]CO)C[N+](=O)[O-], 342.3
- fluoro: O=C(CF)C[N+](=O)[O-], O=C([CH-]F)C[N+](=O)[O-], 347.5
- isopropyl: CC(C)CC(=O)C[N+](=O)[O-], CC(C)[CH-]C(=O)C[N+](=O)[O-], 349.1